**Bond lengths and angles, computed (gas phase, atoms numbered as in the SMILES, hydrogens last)**

C=CC/C=C/CC(C)=O:

| bond | length (Å) |
| --- | --- |
| C1=C2 | 1.332 |
| C2-C3 | 1.501 |
| C3-C4 | 1.501 |
| C4=C5 | 1.333 |
| C5-C6 | 1.501 |
| C6-C7 | 1.520 |
| C7-C8 | 1.506 |
| C7=O9 | 1.211 |
| C1-H10 | 1.080 |
| C1-H11 | 1.082 |
| C2-H12 | 1.085 |
| C3-H13 | 1.092 |
| C3-H14 | 1.092 |
| C4-H15 | 1.086 |
| C5-H16 | 1.085 |
| C6-H17 | 1.091 |
| C6-H18 | 1.089 |
| C8-H19 | 1.090 |
| C8-H20 | 1.091 |
| C8-H21 | 1.085 |

| angle | value (degrees) |
| --- | --- |
| C1-C2-C3 | 124.3 |
| C2-C3-C4 | 111.4 |
| C3-C4-C5 | 124.4 |
| C4-C5-C6 | 124.4 |
| C5-C6-C7 | 109.4 |
| C6-C7-C8 | 116.4 |
| C6-C7-O9 | 121.2 |
| C8-C7-O9 | 122.4 |

C=CCC(=O)O[C@@H](C)C[SiH3]:

| bond | length (Å) |
| --- | --- |
| C1=C2 | 1.331 |
| C2-C3 | 1.495 |
| C3-C4 | 1.509 |
| C4=O5 | 1.205 |
| C4-O6 | 1.342 |
| O6-C7 | 1.452 |
| C7-C8 | 1.511 |
| C7-C9 | 1.519 |
| C9-Si10 | 1.876 |
| C1-H11 | 1.080 |
| C1-H12 | 1.082 |
| C2-H13 | 1.082 |
| C3-H14 | 1.089 |
| C3-H15 | 1.094 |
| C7-H16 | 1.090 |
| C8-H17 | 1.089 |
| C8-H18 | 1.088 |
| C8-H19 | 1.089 |
| C9-H20 | 1.093 |
| C9-H21 | 1.092 |
| Si10-H22 | 1.477 |
| Si10-H23 | 1.477 |
| Si10-H24 | 1.475 |

| angle | value (degrees) |
| --- | --- |
| C1-C2-C3 | 123.5 |
| C2-C3-C4 | 112.6 |
| C3-C4-O5 | 125.0 |
| C3-C4-O6 | 110.8 |
| O5-C4-O6 | 124.1 |
| C4-O6-C7 | 116.0 |
| O6-C7-C8 | 105.4 |
| O6-C7-C9 | 109.6 |
| C8-C7-C9 | 113.7 |
| C7-C9-Si10 | 114.7 |

C=Cc1ccc(C)cc1:

| bond | length (Å) |
| --- | --- |
| C1=C2 | 1.336 |
| C2-C3 | 1.468 |
| C3:C4 | 1.396 |
| C4:C5 | 1.389 |
| C5:C6 | 1.393 |
| C6-C7 | 1.502 |
| C6:C8 | 1.396 |
| C8:C9 | 1.387 |
| C9:C3 | 1.398 |
| C1-H10 | 1.080 |
| C1-H11 | 1.081 |
| C2-H12 | 1.084 |
| C4-H13 | 1.083 |
| C5-H14 | 1.083 |
| C7-H15 | 1.089 |
| C7-H16 | 1.088 |
| C7-H17 | 1.091 |
| C8-H18 | 1.083 |
| C9-H19 | 1.081 |

| angle | value (degrees) |
| --- | --- |
| C1-C2-C3 | 126.7 |
| C2-C3-C4 | 119.0 |
| C2-C3-C9 | 123.1 |
| C4-C3-C9 | 117.8 |
| C3-C4-C5 | 121.2 |
| C4-C5-C6 | 120.9 |
| C5-C6-C7 | 121.0 |
| C5-C6-C8 | 117.9 |
| C7-C6-C8 | 121.1 |
| C6-C8-C9 | 121.3 |
| C8-C9-C3 | 120.8 |

CN[C@@]1(CCO)c2c3c(cc(Br)c2[C@@H]1N)CCOC3:

| bond | length (Å) |
| --- | --- |
| C1-N2 | 1.465 |
| N2-C3 | 1.460 |
| C3-C4 | 1.525 |
| C4-C5 | 1.521 |
| C5-O6 | 1.413 |
| C3-C7 | 1.528 |
| C7:C8 | 1.390 |
| C8:C9 | 1.404 |
| C9:C10 | 1.403 |
| C10:C11 | 1.390 |
| C11-Br12 | 1.888 |
| C11:C13 | 1.378 |
| C13-C14 | 1.518 |
| C14-N15 | 1.445 |
| C9-C16 | 1.510 |
| C16-C17 | 1.517 |
| C17-O18 | 1.416 |
| O18-C19 | 1.411 |
| C14-C3 | 1.601 |
| C13:C7 | 1.387 |
| C19-C8 | 1.508 |
| C1-H20 | 1.094 |
| C1-H21 | 1.087 |
| C1-H22 | 1.087 |
| N2-H23 | 1.013 |
| C4-H24 | 1.091 |
| C4-H25 | 1.092 |
| C5-H26 | 1.096 |
| C5-H27 | 1.090 |
| O6-H28 | 0.969 |
| C10-H29 | 1.082 |
| C14-H30 | 1.092 |
| N15-H31 | 1.011 |
| N15-H32 | 1.011 |
| C16-H33 | 1.092 |
| C16-H34 | 1.092 |
| C17-H35 | 1.097 |
| C17-H36 | 1.087 |
| C19-H37 | 1.097 |
| C19-H38 | 1.088 |

| angle | value (degrees) |
| --- | --- |
| C1-N2-C3 | 114.1 |
| N2-C3-C4 | 111.4 |
| N2-C3-C7 | 113.0 |
| N2-C3-C14 | 116.9 |
| C4-C3-C7 | 115.0 |
| C4-C3-C14 | 112.5 |
| C7-C3-C14 | 86.0 |
| C3-C4-C5 | 114.1 |
| C4-C5-O6 | 113.6 |
| C3-C7-C8 | 143.5 |
| C3-C7-C13 | 93.4 |
| C8-C7-C13 | 123.0 |
| C7-C8-C9 | 115.6 |
| C7-C8-C19 | 124.1 |